Conformers (calculated, gas phase, atoms numbered as in the SMILES, hydrogens last, ±0.4 kJ/mol)

O=C(O)CC(=O)CS:

conformer: shape | energy above the lowest (kJ/mol)
- 1: O1-C2-O3-H9 0°; O1-C2-C4-C5 16°; C2-C4-C5-O6 110°; C4-C5-C7-S8 -74°; C5-C7-S8-H14 -62° | 0.00
- 2: O1-C2-O3-H9 -1°; O1-C2-C4-C5 -36°; C2-C4-C5-O6 -127°; C4-C5-C7-S8 48°; C5-C7-S8-H14 -86° | 2.93
- 3: O1-C2-O3-H9 -1°; O1-C2-C4-C5 58°; C2-C4-C5-O6 166°; C4-C5-C7-S8 76°; C5-C7-S8-H14 63° | 3.17
- 4: O1-C2-O3-H9 175°; O1-C2-C4-C5 -159°; C2-C4-C5-O6 -25°; C4-C5-C7-S8 -80°; C5-C7-S8-H14 -63°; hydrogen bond O3-H···O6 1.76 Å | 3.54

O=C(O)CC(=O)C[N+](=O)[O-]:

- 1: O1-C2-O3-H11 1°; O1-C2-C4-C5 -4°; C2-C4-C5-O6 142°; C4-C5-C7-N8 -32°; C5-C7-N8-O9 158° | 0.00
- 2: O1-C2-O3-H11 -1°; O1-C2-C4-C5 13°; C2-C4-C5-O6 -119°; C4-C5-C7-N8 43°; C5-C7-N8-O9 -74° | 0.15
- 3: O1-C2-O3-H11 -1°; O1-C2-C4-C5 -13°; C2-C4-C5-O6 -114°; C4-C5-C7-N8 76°; C5-C7-N8-O9 124° | 3.45
- 4: O1-C2-O3-H11 0°; O1-C2-C4-C5 8°; C2-C4-C5-O6 127°; C4-C5-C7-N8 -135°; C5-C7-N8-O9 64° | 6.31